Calculated positions (Å) and forces (meV/Å, ±9), a distorted molecule. Atoms in the order of the SMILES, hydrogens last

CC(=O)C/C(=N\O)OC(F)(F)F:

Energy above the relaxed shape: 867 meV

18
positions, forces
C 2.038 0.634 0.150 26 1 5
C 1.216 1.201 -0.972 28 43 -59
O 1.701 1.684 -1.967 -26 -31 55
C -0.305 1.190 -0.801 12 -33 -54
C -0.807 0.024 -0.028 -18 258 194
N -1.138 -0.046 1.194 26 7 -7
O -0.973 1.196 1.825 17 -59 -84
O -0.862 -1.109 -0.807 -801 -786 455
C -1.160 -2.318 -0.249 -1996 -25 766
F -1.085 -3.203 -1.226 -723 436 819
F -0.296 -2.660 0.695 -1113 131 -184
F -2.624 -2.364 0.361 4614 70 -1950
H 3.087 0.852 -0.019 -18 -3 0
H 1.893 -0.447 0.195 6 1 2
H 1.706 1.041 1.105 -5 0 -3
H -0.578 2.100 -0.269 -8 -11 3
H -0.755 1.203 -1.791 1 14 15
H -1.301 1.012 2.708 -23 -13 25

Bond to hydrogen, length, relaxed length, force on H away from its neighbour:
C1–H13 1.085 1.085 -18
C1–H14 1.092 1.092 -2
C1–H15 1.090 1.090 -1
C4–H16 1.089 1.089 -6
C4–H17 1.088 1.088 -14
O7–H18 0.960 0.960 33